Bond lengths and angles, calculated (gas phase, atoms numbered as in the SMILES, hydrogens last)

C(=N/C1CCCCC1)/c1ncn[nH]1:

bond: length (Å)
C1=N2: 1.270
N2-C3: 1.462
C3-C4: 1.528
C4-C5: 1.525
C5-C6: 1.525
C6-C7: 1.525
C7-C8: 1.525
C1-C9: 1.469
C9:N10: 1.326
N10:C11: 1.356
C11:N12: 1.323
N12:N13: 1.345
C8-C3: 1.532
N13:C9: 1.351

angle: value (degrees)
N2-C1-C9: 130.2
C1-N2-C3: 121.0
N2-C3-C4: 108.2
N2-C3-C8: 109.3
C4-C3-C8: 110.4
C3-C4-C5: 112.2
C4-C5-C6: 111.1
C5-C6-C7: 110.8
C6-C7-C8: 111.0
C7-C8-C3: 112.4
C1-C9-N10: 131.2
C1-C9-N13: 119.9
N10-C9-N13: 108.9
C9-N10-C11: 103.0

C[S@@](=O)c1cc(B(O)O)no1:

bond: length (Å)
C1-S2: 1.798
S2=O3: 1.474
S2-C4: 1.781
C4:C5: 1.352
C5:C6: 1.427
C6-B7: 1.570
B7-O8: 1.353
B7-O9: 1.356
C6:N10: 1.314
N10:O11: 1.395
O11:C4: 1.344

angle: value (degrees)
C1-S2-O3: 107.8
C1-S2-C4: 95.0
O3-S2-C4: 105.3
S2-C4-C5: 129.7
S2-C4-O11: 118.7
C5-C4-O11: 111.5
C4-C5-C6: 103.1
C5-C6-B7: 131.4
C5-C6-N10: 111.2
B7-C6-N10: 117.5
C6-B7-O8: 117.9
C6-B7-O9: 121.0
O8-B7-O9: 121.0
C6-N10-O11: 106.6

C=C(C)C[C@@H](C=O)OC(C)=O:

bond: length (Å)
C1=C2: 1.335
C2-C3: 1.499
C2-C4: 1.503
C4-C5: 1.529
C5-C6: 1.514
C6=O7: 1.204
C5-O8: 1.432
O8-C9: 1.351
C9-C10: 1.497
C9=O11: 1.202

angle: value (degrees)
C1-C2-C3: 122.1
C1-C2-C4: 120.5
C3-C2-C4: 117.4
C2-C4-C5: 112.8
C4-C5-C6: 113.6
C4-C5-O8: 112.5
C6-C5-O8: 105.3
C5-C6-O7: 122.9
C5-O8-C9: 115.6
O8-C9-C10: 110.8
O8-C9-O11: 123.2
C10-C9-O11: 126.0

OC[C@@H]1CCC[C@@H]2C[C@@H](Cl)CS[C@H]12:

bond: length (Å)
O1-C2: 1.416
C2-C3: 1.525
C3-C4: 1.527
C4-C5: 1.524
C5-C6: 1.524
C6-C7: 1.527
C7-C8: 1.531
C8-C9: 1.519
C9-Cl10: 1.801
C9-C11: 1.514
C11-S12: 1.806
S12-C13: 1.825
C13-C3: 1.532
C13-C7: 1.532

angle: value (degrees)
O1-C2-C3: 113.4
C2-C3-C4: 110.2
C2-C3-C13: 112.6
C4-C3-C13: 112.0
C3-C4-C5: 111.8
C4-C5-C6: 110.7
C5-C6-C7: 110.8
C6-C7-C8: 113.3
C6-C7-C13: 111.9
C8-C7-C13: 112.1
C7-C8-C9: 113.8
C8-C9-Cl10: 108.8
C8-C9-C11: 112.4
Cl10-C9-C11: 108.3

OC[C@@H]1CCC[C@@H]2C[C@H](Cl)CS[C@@H]12:

bond: length (Å)
O1-C2: 1.419
C2-C3: 1.528
C3-C4: 1.527
C4-C5: 1.523
C5-C6: 1.522
C6-C7: 1.529
C7-C8: 1.528
C8-C9: 1.516
C9-Cl10: 1.800
C9-C11: 1.514
C11-S12: 1.805
S12-C13: 1.819
C13-C3: 1.531
C13-C7: 1.529

angle: value (degrees)
O1-C2-C3: 113.0
C2-C3-C4: 111.5
C2-C3-C13: 112.4
C4-C3-C13: 109.4
C3-C4-C5: 111.5
C4-C5-C6: 110.9
C5-C6-C7: 112.0
C6-C7-C8: 109.6
C6-C7-C13: 109.7
C8-C7-C13: 112.3
C7-C8-C9: 113.4
C8-C9-Cl10: 109.1
C8-C9-C11: 112.4
Cl10-C9-C11: 108.4

OC[C@@H]1CCC[C@H]2C[C@@H](Cl)CS[C@H]12:

bond: length (Å)
O1-C2: 1.417
C2-C3: 1.533
C3-C4: 1.532
C4-C5: 1.525
C5-C6: 1.523
C6-C7: 1.530
C7-C8: 1.528
C8-C9: 1.515
C9-Cl10: 1.800
C9-C11: 1.513
C11-S12: 1.804
S12-C13: 1.818
C13-C3: 1.538
C13-C7: 1.531

angle: value (degrees)
O1-C2-C3: 113.8
C2-C3-C4: 110.6
C2-C3-C13: 114.8
C4-C3-C13: 108.3
C3-C4-C5: 111.9
C4-C5-C6: 110.4
C5-C6-C7: 112.3
C6-C7-C8: 109.4
C6-C7-C13: 109.7
C8-C7-C13: 112.3
C7-C8-C9: 113.4
C8-C9-Cl10: 109.1
C8-C9-C11: 112.1
Cl10-C9-C11: 108.4